Calculated heats of reaction (gas phase, 298.15 K, from a machine-learned potential, ±0.8 kcal/mol)

reaction: ΔH (kcal/mol), Gibbs energy of reaction (kcal/mol)
N=Cc1ccco1 + ClCl -> N=Cc1cc(Cl)co1 + Cl: -25.4, -25.0
N=Cc1ccco1 + ClCl -> N=Cc1occc1Cl + Cl: -25.8, -25.4
Nc1ccc(-c2cnc[nH]2)cc1 + ClCl -> Nc1ccc(-c2cnc(Cl)[nH]2)cc1 + Cl: -27.7, -27.2
Nc1ccc(-c2cnc[nH]2)cc1 + ClCl -> Nc1ccc(-c2cnc[nH]2)c(Cl)c1 + Cl: -29.1, -28.3
Clc1ccc(CCCc2ccc(Cl)cc2)cc1 + ClCl -> Clc1ccc(CCCc2ccc(Cl)c(Cl)c2)cc1 + Cl: -27.6, -27.1
Clc1ccc(CCCc2ccc(Cl)cc2)cc1 + ClCl -> Clc1ccc(CC(Cl)Cc2ccc(Cl)cc2)cc1 + Cl: -30.8, -30.8